Bonds broken and formed (computed, gas phase, 298.15 K, bond dissociation enthalpies in kJ/mol, from a machine-learned potential, ±2 kJ/mol)

CC(CF)c1nnns1 + ClCl (chlorine) → CC(Cl)CF + Clc1nnns1; broken C-C in CC(CF)c1nnns1 450.6, Cl-Cl in ClCl (chlorine) 242.0; formed C-Cl in CC(Cl)CF 355.1, C-Cl in Clc1nnns1 394.2; ΔH 692.6 - 749.3 = -56.7 kJ/mol

CC(CN)c1nncs1 + BrBr (bromine) → NCBr + CC(Br)c1nncs1; broken C-C in CC(CN)c1nncs1 296.7, Br-Br in BrBr (bromine) 192.5; formed C-Br in NCBr 285.1, C-Br in CC(Br)c1nncs1 238.8; ΔH 489.2 - 523.9 = -34.7 kJ/mol

CC(F)(F)c1cscn1 + [H][H] (hydrogen) → FC(F)c1cscn1 + C (methane); broken C-C in CC(F)(F)c1cscn1 382.5, H-H in [H][H] (hydrogen) 435.4; formed C-H in FC(F)c1cscn1 401.7, C-H in C (methane) 438.0; ΔH 817.9 - 839.7 = -21.8 kJ/mol

CC(F)Oc1csnn1 + [H][H] (hydrogen) → CC(O)F + c1csnn1; broken O-C in CC(F)Oc1csnn1 431.0, H-H in [H][H] (hydrogen) 435.4; formed O-H in CC(O)F 442.3, C-H in c1csnn1 489.1; ΔH 866.4 - 931.4 = -65.0 kJ/mol

CC(O)c1nc(F)ns1 + Cl (hydrogen chloride) → OC(Cl)c1nc(F)ns1 + C (methane); broken C-C in CC(O)c1nc(F)ns1 301.1, Cl-H in Cl (hydrogen chloride) 431.1; formed C-Cl in OC(Cl)c1nc(F)ns1 267.3, C-H in C (methane) 438.0; ΔH 732.2 - 705.3 = 26.9 kJ/mol